## Electron affinities of radicals, computed (gas phase, 298.15 K, ±0.6 kcal/mol)

{"radical": "COC(=O)CC(C)C1[N]CCCN1", "anion": "COC(=O)CC(C)C1[N-]CCCN1", "electron_affinity_kcal_per_mol": 27.4}
{"radical": "NCC1CCCC[C]1C(N)=O", "anion": "NCC1CCCC[C-]1C(N)=O", "electron_affinity_kcal_per_mol": 35.6}
{"radical": "COC(=O)[CH]C(C)C1NCCCN1", "anion": "COC(=O)[CH-]C(C)C1NCCCN1", "electron_affinity_kcal_per_mol": 36.9}
{"radical": "[NH]C(=O)C1CCCCC1CN", "anion": "[NH-]C(=O)C1CCCCC1CN", "electron_affinity_kcal_per_mol": 70.1}
{"radical": "O=C([N]c1cnnn1CSc1cncnc1)Nc1ccccn1", "anion": "O=C([N-]c1cnnn1CSc1cncnc1)Nc1ccccn1", "electron_affinity_kcal_per_mol": 80.2}
{"radical": "O=C([N]c1ccccn1)Nc1cnnn1CSc1cncnc1", "anion": "O=C([N-]c1ccccn1)Nc1cnnn1CSc1cncnc1", "electron_affinity_kcal_per_mol": 84.8}